# Computed conformers (gas phase, atoms numbered as in the SMILES, hydrogens last, ±0.1 kcal/mol)

## COC[N@]1C[C@H]1[C@@H]1CO1

conformer	shape	ΔE (kcal/mol)
1	C1-O2-C3-N4 70°; O2-C3-N4-C5 155°; C5-C6-C7-C8 97°	0.00
2	C1-O2-C3-N4 178°; O2-C3-N4-C5 34°; C5-C6-C7-C8 -121°	0.17
3	C1-O2-C3-N4 68°; O2-C3-N4-C5 153°; C5-C6-C7-C8 -2°	1.12
4	C1-O2-C3-N4 67°; O2-C3-N4-C5 154°; C5-C6-C7-C8 24°	1.17
5	C1-O2-C3-N4 179°; O2-C3-N4-C5 33°; C5-C6-C7-C8 -12°	1.63

## COC[N@]1C[C@@H]1[C@H]1CO1

conformer	shape	ΔE (kcal/mol)
1	C1-O2-C3-N4 175°; O2-C3-N4-C5 19°; C5-C6-C7-C8 141°	0.00
2	C1-O2-C3-N4 -66°; O2-C3-N4-C5 -96°; C5-C6-C7-C8 134°	0.14
3	C1-O2-C3-N4 66°; O2-C3-N4-C5 160°; C5-C6-C7-C8 -108°	0.61
4	C1-O2-C3-N4 63°; O2-C3-N4-C5 144°; C5-C6-C7-C8 117°	0.82
5	C1-O2-C3-N4 67°; O2-C3-N4-C5 151°; C5-C6-C7-C8 20°	0.93

## C=C(C)[C@H]1CC[C@H](C(C)(C)C)C1

conformer	shape	ΔE (kcal/mol)
1	C1-C2-C4-C5 0°; C6-C7-C8-C9 57°	0.00
2	C1-C2-C4-C5 -126°; C6-C7-C8-C9 54°	0.18
3	C1-C2-C4-C5 -107°; C6-C7-C8-C9 66°	0.58
4	C1-C2-C4-C5 -11°; C6-C7-C8-C9 58°	0.65
5	C1-C2-C4-C5 119°; C6-C7-C8-C9 180°	2.06

## C=C(C)[C@H]1CC[C@@H](C(C)(C)C)C1

conformer	shape	ΔE (kcal/mol)
1	C1-C2-C4-C5 2°; C6-C7-C8-C9 56°	0.00
2	C1-C2-C4-C5 -122°; C6-C7-C8-C9 -60°	0.11
3	C1-C2-C4-C5 -120°; C6-C7-C8-C9 63°	0.13
4	C1-C2-C4-C5 122°; C6-C7-C8-C9 178°	0.59
5	C1-C2-C4-C5 -13°; C6-C7-C8-C9 56°	0.97

## CP(C)C/C=C\C(F)F

conformer	shape	ΔE (kcal/mol)
1	C1-P2-C4-C5 77°; P2-C4-C5-C6 -106°; C5-C6-C7-F8 117°	0.00
2	C1-P2-C4-C5 57°; P2-C4-C5-C6 -99°; C5-C6-C7-F8 -123°	0.23
3	C1-P2-C4-C5 -166°; P2-C4-C5-C6 -83°; C5-C6-C7-F8 141°	1.04
4	C1-P2-C4-C5 -178°; P2-C4-C5-C6 109°; C5-C6-C7-F8 -136°	1.53
5	C1-P2-C4-C5 56°; P2-C4-C5-C6 -96°; C5-C6-C7-F8 -16°	1.93